Tautomeric equilibria (calculated, gas phase, 298.15 K, from a machine-learned potential, ±3 kJ/mol):

| tautomer A | tautomer B | ΔH (A to B) (kJ/mol) | ΔG (A to B) (kJ/mol) |
| --- | --- | --- | --- |
| CC(O)=Nc1cnc(C#CN2CCCNC2)nc1 | CC(=O)Nc1cnc(C#CN2CCCNC2)nc1 | -38 | -40 |
| C=C(O)Nc1cnc(C#CN2CCCNC2)nc1 | CC(=O)Nc1cnc(C#CN2CCCNC2)nc1 | -104 | -107 |
| N=c1cc([N+](=O)[O-])o[nH]1 | Nc1cc([N+](=O)[O-])on1 | -86 | -87 |